## Reaction energies (computed, isolated molecules, 298.15 K, machine-learned potential, ±2 kJ/mol)

reaction,heat of reaction (kJ/mol)
CN(C)C=CCF + ClCl -> CN(C=CCF)CCl + Cl,-137.6
CN(C)C=CCF + O -> CN(C)CC(O)CF,-28.5
CN(C)C=CCF + [H][H] -> CN(C)CCCF,-99.8
CN(C)C=CCF + C -> C=CN(C)C + CCF,15.5